Conformers, calculated (isolated molecules, atoms numbered as in the SMILES, hydrogens last, machine-learned potential, ±0.004 eV):

C=C[C@@H]1S[C@@](Cl)(/C=N/O)[C@@H](N)[C@@H]2CS[C@H](N)C[C@@]12C

conformer	shape	energy above the lowest (eV)
1	C1-C2-C3-S4 -110°; S4-C5-C7-N8 122°; C7-N8-O9-H25 -180°; C5-C10-N11-H27 60°; S14-C15-N16-H33 56°; C2 on C3 equatorial; Cl6 on C5 equatorial; C7 on C5 axial; N11 on C10 equatorial; C13 on C12 equatorial; C17 on C18 equatorial; C19 on C18 axial; C10 on C12 equatorial; N16 on C15 axial; C19 on C18 axial; C3 on C18 equatorial	0.000
2	C1-C2-C3-S4 35°; S4-C5-C7-N8 121°; C7-N8-O9-H25 180°; C5-C10-N11-H27 -59°; S14-C15-N16-H33 55°; C2 on C3 equatorial; Cl6 on C5 equatorial; C7 on C5 axial; N11 on C10 equatorial; C13 on C12 equatorial; C17 on C18 equatorial; C19 on C18 axial; C10 on C12 equatorial; N16 on C15 axial; C19 on C18 axial; C3 on C18 equatorial	0.059
3	C1-C2-C3-S4 -113°; S4-C5-C7-N8 17°; C7-N8-O9-H25 178°; C5-C10-N11-H27 67°; S14-C15-N16-H33 178°; C2 on C3 equatorial; Cl6 on C5 equatorial; C7 on C5 axial; N11 on C10 equatorial; C13 on C12 equatorial; C17 on C18 equatorial; C19 on C18 axial; C10 on C12 equatorial; N16 on C15 axial; C19 on C18 axial; C3 on C18 equatorial	0.119
4	C1-C2-C3-S4 33°; S4-C5-C7-N8 117°; C7-N8-O9-H25 -179°; C5-C10-N11-H27 83°; S14-C15-N16-H33 179°; C2 on C3 equatorial; Cl6 on C5 equatorial; C7 on C5 axial; N11 on C10 equatorial; C13 on C12 equatorial; C17 on C18 equatorial; C19 on C18 axial; C10 on C12 equatorial; N16 on C15 axial; C19 on C18 axial; C3 on C18 equatorial	0.191
5	C1-C2-C3-S4 -112°; S4-C5-C7-N8 122°; C7-N8-O9-H25 180°; C5-C10-N11-H27 59°; S14-C15-N16-H33 175°	0.200

C=C[C@@H]1S[C@@](Cl)(/C=N/O)[C@@H](N)[C@H]2CS[C@@H](N)C[C@]12C

conformer	shape	energy above the lowest (eV)
1	C1-C2-C3-S4 -105°; S4-C5-C7-N8 138°; C7-N8-O9-H25 -179°; C5-C10-N11-H27 54°; S14-C15-N16-H33 -177°; C2 on C3 axial; Cl6 on C5 axial; C7 on C5 equatorial; N11 on C10 axial; C13 on C12 equatorial; C17 on C18 equatorial; C19 on C18 axial; C10 on C12 equatorial; N16 on C15 axial; C19 on C18 axial; C3 on C18 equatorial; hydrogen bond N11-H···N8 2.25 Å	0.000
2	C1-C2-C3-S4 -105°; S4-C5-C7-N8 3°; C7-N8-O9-H25 179°; C5-C10-N11-H27 51°; S14-C15-N16-H33 -177°; C2 on C3 axial; Cl6 on C5 axial; C7 on C5 equatorial; N11 on C10 axial; C13 on C12 equatorial; C17 on C18 equatorial; C19 on C18 axial; C10 on C12 equatorial; N16 on C15 axial; C19 on C18 axial; C3 on C18 equatorial	0.007
3	C1-C2-C3-S4 -115°; S4-C5-C7-N8 3°; C7-N8-O9-H25 179°; C5-C10-N11-H27 48°; S14-C15-N16-H33 55°	0.076
4	C1-C2-C3-S4 -114°; S4-C5-C7-N8 2°; C7-N8-O9-H25 179°; C5-C10-N11-H27 49°; S14-C15-N16-H33 -172°	0.147
5	C1-C2-C3-S4 -104°; S4-C5-C7-N8 138°; C7-N8-O9-H25 180°; C5-C10-N11-H27 -73°; S14-C15-N16-H33 44°; C2 on C3 axial; Cl6 on C5 axial; C7 on C5 equatorial; N11 on C10 axial; C13 on C12 equatorial; C17 on C18 equatorial; C19 on C18 axial; C10 on C12 equatorial; N16 on C15 axial; C19 on C18 axial; C3 on C18 equatorial; hydrogen bond N11-H···N8 2.21 Å	0.219

C=C[C@@H]1S[C@@](Cl)(/C=N\O)[C@@H](N)[C@@H]2CS[C@@H](N)C[C@]12C

conformer	shape	energy above the lowest (eV)
1	C1-C2-C3-S4 -118°; S4-C5-C7-N8 126°; C7-N8-O9-H25 179°; C5-C10-N11-H27 -61°; S14-C15-N16-H33 -58°; C2 on C3 equatorial; Cl6 on C5 equatorial; C7 on C5 axial; N11 on C10 equatorial; C13 on C12 equatorial; C17 on C18 axial; C19 on C18 equatorial; C10 on C12 axial; N16 on C15 axial; C19 on C18 axial; C3 on C18 equatorial; hydrogen bond N11-H···O9 2.07 Å	0.000
2	C1-C2-C3-S4 25°; S4-C5-C7-N8 -55°; C7-N8-O9-H25 -180°; C5-C10-N11-H27 -165°; S14-C15-N16-H33 -177°; C2 on C3 equatorial; Cl6 on C5 equatorial; C7 on C5 axial; N11 on C10 equatorial; C13 on C12 equatorial; C17 on C18 axial; C19 on C18 equatorial; C10 on C12 axial; N16 on C15 axial; C19 on C18 axial; C3 on C18 equatorial	0.059
3	C1-C2-C3-S4 -118°; S4-C5-C7-N8 -59°; C7-N8-O9-H25 -180°; C5-C10-N11-H27 -57°; S14-C15-N16-H33 -54°; C2 on C3 equatorial; Cl6 on C5 equatorial; C7 on C5 axial; N11 on C10 equatorial; C13 on C12 equatorial; C17 on C18 axial; C19 on C18 equatorial; C10 on C12 axial; N16 on C15 axial; C19 on C18 axial; C3 on C18 equatorial	0.068
4	C1-C2-C3-S4 25°; S4-C5-C7-N8 -55°; C7-N8-O9-H25 -179°; C5-C10-N11-H27 -164°; S14-C15-N16-H33 64°; C2 on C3 equatorial; Cl6 on C5 equatorial; C7 on C5 axial; N11 on C10 equatorial; C13 on C12 equatorial; C17 on C18 axial; C19 on C18 equatorial; C10 on C12 axial; N16 on C15 axial; C19 on C18 axial; C3 on C18 equatorial	0.084
5	C1-C2-C3-S4 26°; S4-C5-C7-N8 125°; C7-N8-O9-H25 179°; C5-C10-N11-H27 89°; S14-C15-N16-H33 -59°; C2 on C3 equatorial; Cl6 on C5 equatorial; C7 on C5 axial; N11 on C10 equatorial; C13 on C12 equatorial; C17 on C18 axial; C19 on C18 equatorial; C10 on C12 axial; N16 on C15 axial; C19 on C18 axial; C3 on C18 equatorial; hydrogen bond N11-H···O9 2.14 Å	0.149

C#CC[C@@H](Br)c1ccccc1

conformer	shape	energy above the lowest (eV)
1	C2-C3-C4-Br5 174°; C3-C4-C6-C7 121°	0.000
2	C2-C3-C4-Br5 64°; C3-C4-C6-C7 120°	0.029
3	C2-C3-C4-Br5 -64°; C3-C4-C6-C7 101°	0.057

C[C@@H](c1c[nH]nn1)c1cc[nH]n1

conformer	shape	energy above the lowest (eV)
1	C1-C2-C3-C4 -129°; C1-C2-C8-C9 -72°	0.000
2	C1-C2-C3-C4 133°; C1-C2-C8-C9 -50°	0.004
3	C1-C2-C3-C4 10°; C1-C2-C8-C9 -102°	0.051
4	C1-C2-C3-C4 61°; C1-C2-C8-C9 -63°	0.092

FC(F)CSSC[SiH3]

conformer	shape	energy above the lowest (eV)
1	F1-C2-C4-S5 -170°; C2-C4-S5-S6 -87°; C4-S5-S6-C7 94°; S5-S6-C7-Si8 178°	0.000
2	F1-C2-C4-S5 -174°; C2-C4-S5-S6 74°; C4-S5-S6-C7 84°; S5-S6-C7-Si8 179°	0.001
3	F1-C2-C4-S5 172°; C2-C4-S5-S6 89°; C4-S5-S6-C7 -94°; S5-S6-C7-Si8 -67°	0.018
4	F1-C2-C4-S5 -174°; C2-C4-S5-S6 74°; C4-S5-S6-C7 86°; S5-S6-C7-Si8 74°	0.019